# Conformers (computed, isolated molecules, atoms numbered as in the SMILES, hydrogens last, ±0.1 kcal/mol)

## C/N=C(/S)Cc1ccc(F)cc1

conformer: shape, relative energy (kcal/mol)
1: N2-C3-S4-H16 2°; N2-C3-C5-C6 -72°; C3-C5-C6-C7 128°, 0.00
2: N2-C3-S4-H16 -2°; N2-C3-C5-C6 72°; C3-C5-C6-C7 -123°, 0.04
3: N2-C3-S4-H16 -2°; N2-C3-C5-C6 99°; C3-C5-C6-C7 -74°, 0.56
4: N2-C3-S4-H16 -3°; N2-C3-C5-C6 -118°; C3-C5-C6-C7 -123°, 0.79

## NC(=O)/C(=C/c1ccc(F)cc1)C1CC1

1: H16-N1-C2-O3 -167°; N1-C2-C4-C5 176°; C4-C5-C6-C7 33°; C2-C4-C13-C14 -135°, 0.00
2: H16-N1-C2-O3 159°; N1-C2-C4-C5 -35°; C4-C5-C6-C7 -149°; C2-C4-C13-C14 -67°, 2.38
3: H16-N1-C2-O3 -157°; N1-C2-C4-C5 28°; C4-C5-C6-C7 35°; C2-C4-C13-C14 -137°, 2.72
4: H16-N1-C2-O3 161°; N1-C2-C4-C5 -40°; C4-C5-C6-C7 175°; C2-C4-C13-C14 -36°, 3.28

## NC(=O)/C(=C\c1ccc(F)cc1)C1CC1

1: H16-N1-C2-O3 -169°; N1-C2-C4-C5 -68°; C4-C5-C6-C7 -35°; C2-C4-C13-C14 -27°, 0.00
2: H16-N1-C2-O3 167°; N1-C2-C4-C5 62°; C4-C5-C6-C7 -146°; C2-C4-C13-C14 155°, 1.30
3: H16-N1-C2-O3 -10°; N1-C2-C4-C5 -67°; C4-C5-C6-C7 -34°; C2-C4-C13-C14 83°, 1.51
4: H16-N1-C2-O3 173°; N1-C2-C4-C5 -146°; C4-C5-C6-C7 -150°; C2-C4-C13-C14 -161°, 2.71
5: H16-N1-C2-O3 4°; N1-C2-C4-C5 -125°; C4-C5-C6-C7 -31°; C2-C4-C13-C14 -93°, 3.04

## CN(Cc1ccc(F)cc1)[N+](=O)[O-]

1: C1-N2-C3-C4 -63°; N2-C3-C4-C5 -86°; C1-N2-N11-O12 166°, 0.00
2: C1-N2-C3-C4 -66°; N2-C3-C4-C5 -57°; C1-N2-N11-O12 -164°, 0.90
3: C1-N2-C3-C4 -136°; N2-C3-C4-C5 48°; C1-N2-N11-O12 -162°, 2.04